Geometry of CO/C(CCl)=N\CSC, C5H10ClNOS (calculated, gas phase, Å, at the energy minimum):

Rotational constants (GHz): 2.422, 0.544, 0.489

19
C5H10ClNOS
H 2.30 1.07 -0.64
C -0.25 -1.75 0.16
C 1.69 1.41 0.19
Cl 2.77 1.69 1.58
C -1.12 -1.84 -2.43
C -0.58 1.91 1.78
N 0.78 -0.76 -0.13
C 0.69 0.34 0.49
H 0.28 2.43 2.18
H -0.55 -1.76 1.20
H -0.99 2.45 0.92
H -0.81 -2.88 -2.49
S -1.76 -1.47 -0.79
H -0.29 -1.19 -2.68
H -1.93 -1.68 -3.14
H -1.35 1.83 2.54
H 1.23 2.37 -0.05
O -0.26 0.57 1.42
H 0.14 -2.73 -0.11